Distorted molecules, calculated positions (Å) and forces (meV/Å, ±9). Atoms in the order of the SMILES, hydrogens last

## C=C/C=C\C=C\B(O)O

Energy above the relaxed shape: 359 meV

{"atoms": ["C", "C", "C", "C", "C", "C", "B", "O", "O", "H", "H", "H", "H", "H", "H", "H", "H", "H"],
 "positions": [[1.425, -3.493, 0.884], [0.93, -2.368, 0.488], [0.359, -2.0, -0.738], [-0.16, -0.819, -1.136], [-0.241, 0.388, -0.339], [-0.782, 1.539, -0.784], [-0.858, 2.819, 0.087], [-1.442, 3.928, -0.461], [-0.341, 2.778, 1.355], [1.847, -3.687, 1.858], [1.415, -4.309, 0.173], [0.962, -1.497, 1.297], [0.354, -2.823, -1.444], [-0.56, -0.749, -2.142], [0.155, 0.363, 0.669], [-1.179, 1.56, -1.795], [-1.474, 4.698, 0.107], [-0.412, 3.594, 1.849]],
 "forces": [[872.0, -2924.0, -101.0], [-325.0, 5351.0, 3558.0], [-441.0, -647.0, -1722.0], [24.0, 132.0, 190.0], [12.0, -11.0, 10.0], [-7.0, -23.0, -43.0], [6.0, -9.0, 21.0], [-6.0, 27.0, 3.0], [-7.0, -4.0, -25.0], [-70.0, 193.0, -31.0], [133.0, -334.0, 88.0], [-85.0, -1767.0, -1682.0], [-145.0, 66.0, -331.0], [28.0, -36.0, 40.0], [7.0, -16.0, 8.0], [4.0, 7.0, 15.0], [3.0, -11.0, -8.0], [-1.0, 7.0, 10.0]]}

## C=C(Br)/C=C/[SiH3]

Energy above the relaxed shape: 1627 meV

{"atoms": ["C", "C", "Br", "C", "C", "Si", "H", "H", "H", "H", "H", "H", "H"],
 "positions": [[2.498, 1.204, -0.101], [1.342, 1.048, 0.32], [0.627, 2.479, 1.214], [0.328, -0.002, -0.072], [-0.987, -0.102, 0.282], [-2.035, -1.517, 0.011], [2.85, 0.317, -0.794], [3.169, 1.986, 0.015], [0.838, -0.704, -0.663], [-1.492, 0.641, 1.006], [-2.667, -2.233, 0.98], [-1.318, -2.304, -1.048], [-3.18, -1.0, -1.007]],
 "forces": [[5956.0, -3831.0, -4659.0], [-7306.0, -625.0, 1289.0], [-893.0, 1458.0, 1359.0], [-150.0, 1299.0, 1535.0], [1138.0, 1912.0, 2205.0], [-748.0, 722.0, -5819.0], [-302.0, 1810.0, 1338.0], [801.0, 1245.0, 490.0], [70.0, -1340.0, -858.0], [1370.0, -638.0, -1242.0], [-809.0, -1206.0, 2220.0], [14.0, -390.0, 716.0], [860.0, -416.0, 1427.0]]}